Geometry, calculated (gas phase, Å, at the energy minimum):

43
C13H20F3N5OS
N -1.1021 -1.0601 -4.5450
C 1.6152 -2.6335 2.0171
N -1.4844 -0.1795 -3.6338
S 0.3758 -0.4651 -1.6935
F -2.7556 -0.6296 1.3058
C 2.2981 -0.2450 1.5467
O -1.5426 0.5933 -0.1147
H 0.1480 1.0659 -3.5195
F -3.6770 0.4482 -0.3042
C 0.6191 1.3713 0.4658
C 1.4857 -1.4434 1.0688
H 2.6535 -2.9825 2.0014
C 0.0121 -1.0682 0.9042
C -2.5980 -0.2300 0.0402
H 0.0915 1.0577 2.5975
F -2.5286 -1.3297 -0.7091
H 1.8755 -1.8524 3.8984
N 1.1452 -2.3005 3.3629
H 1.0250 2.2214 -1.4768
H -0.5376 -1.9224 0.5108
H 2.5050 0.7425 -0.3490
H -0.7941 3.2040 3.1043
H 2.6342 1.8274 1.0290
H -0.5167 3.7947 1.3823
H 0.9973 -3.4494 1.6397
H 2.0043 0.0054 2.5679
C 0.0599 1.7973 1.8072
C 2.0957 0.9617 0.6398
C 0.5610 2.5173 -0.5372
H 1.8833 -1.7655 0.1004
N -3.3163 -0.9379 -4.3318
H -1.1292 1.3199 -2.2949
H 3.3584 -0.5065 1.5747
C -0.1840 0.1287 -0.0268
H 1.1218 3.3663 -0.1483
C -0.5494 0.5844 -2.8404
H 0.8926 -3.1388 3.8659
H -0.3987 -0.8373 1.8842
H -0.4607 2.8441 -0.7257
C -2.2738 -1.5170 -4.9619
H -2.3768 -2.2662 -5.7242
N -2.7936 -0.0871 -3.4836
C -0.4388 2.9962 2.1054

Structure: C=C[C@@]1(C)CC[C@@H](CN)C[C@]1(OC(F)(F)F)SCn1ncnn1

43
C13H20F3N5OS
S -0.6095 -0.1017 1.6028
F -0.5216 -3.3448 -1.2686
C -1.4188 -2.6005 -0.6215
H 2.0244 -0.2971 1.6182
H 1.4197 -1.8448 -0.9340
N -3.6115 3.1929 1.6132
C 3.5247 -1.5484 0.7752
C -0.1192 -0.5930 -0.1241
N -3.0423 1.1873 1.3487
H -1.9668 1.0181 -1.4645
C 0.4567 0.1897 -2.4656
H 0.6786 1.0712 -3.0662
H -2.0560 3.3625 -0.9546
N -2.8211 2.2572 2.0839
H -2.8050 -0.7796 0.8633
H -0.2828 3.3779 -0.4654
C 1.1302 -1.4565 0.0437
H 4.3711 -0.9202 1.0778
H 1.0735 1.8451 0.5064
H 2.9738 0.1976 -1.2280
C -2.4038 -0.0930 1.5997
C 2.5964 0.5457 -0.2621
H -0.4049 -0.3107 -2.9020
C -4.2905 2.6220 0.5984
H 3.1528 -2.2980 2.6391
H 1.5779 2.2393 -1.1274
C 0.1560 0.6450 -1.0259
H 0.9196 -2.3066 0.6871
O -1.2117 -1.2810 -0.7650
H 1.3087 -0.4840 -2.5260
C -1.0725 1.5161 -1.1053
C -1.1315 2.8178 -0.8299
H 3.3908 1.1465 0.1847
H 4.0331 -3.2973 1.7120
N -3.9572 1.3538 0.4053
C 1.3561 1.4097 -0.4544
H 3.7750 -1.9768 -0.1984
N 3.2573 -2.6499 1.6960
F -2.6099 -2.8648 -1.1400
H -5.0254 3.1346 0.0064
F -1.4251 -3.0049 0.6498
H -2.6879 -0.4174 2.5977
C 2.2987 -0.6591 0.6195

Structure: C=C[C@@]1(C)CC[C@H](CN)C[C@@]1(OC(F)(F)F)SCn1ncnn1

43
C13H20F3N5OS
H 1.9674 2.5012 1.3951
H -0.9692 0.4134 0.6568
C 0.8073 -0.3772 -0.2011
C 1.4116 1.8579 -1.1615
H -0.1956 2.8613 -2.1735
C -2.4275 1.3745 -1.3952
N -1.3045 -1.9150 3.3236
H -4.2281 0.4893 -1.7834
C -0.0631 2.2241 -1.2968
H -3.3406 -0.3329 -0.7073
S 1.1682 -1.5165 1.1772
N -3.2841 0.2034 -1.5646
H 0.1114 -3.5255 1.7195
H -2.6244 2.0588 -2.2219
H 3.4646 0.0422 -0.9908
C 1.3756 1.5883 1.3311
C 0.9399 -2.0626 -2.0077
H 2.0125 2.7541 -0.9975
C 4.0702 0.6930 0.8917
H -1.2674 -0.8952 -0.4619
C -2.5229 -1.4582 3.5746
H 0.3287 1.8698 1.3986
C 3.1565 0.4991 -0.0587
H -0.6413 -2.8693 0.2553
F -0.3838 -2.2651 -2.0554
N -3.2960 -1.3966 2.4711
C -0.6655 -0.0070 -0.3046
H -2.6261 1.9280 -0.4665
H 3.8360 1.1418 1.8459
O 1.2907 -0.8859 -1.4829
C -0.2538 -2.6223 1.2376
N -2.5460 -1.8290 1.4869
C -0.9525 0.9924 -1.4222
H -2.8553 -1.1725 4.5549
H 1.6089 0.9655 2.1907
C 1.6990 0.8908 0.0096
H 5.0959 0.3953 0.7281
H 1.7613 1.4038 -2.0890
H -0.3842 2.8155 -0.4350
H -0.7553 0.5012 -2.3782
N -1.3731 -2.1274 2.0204
F 1.3988 -2.0924 -3.2504
F 1.4559 -3.1139 -1.3628

Structure: C=C[C@@]1(C)CC[C@H](CN)C[C@]1(OC(F)(F)F)SCn1ncnn1